## Bond strengths, computed (gas phase, 298.15 K, machine-learned potential, ±2 kJ/mol)

### CCc1ccc(CO)nc1

bond: radicals formed, bond dissociation enthalpy (kJ/mol)
C-C: [CH3] + [CH2]c1ccc(CO)nc1, 326.3
C-C: [CH2]C + OCc1cc[c]cn1, 434.2
C-C: CCc1cc[c]nc1 + [CH2]O, 410.0
C-O: [CH2]c1ccc(CC)cn1 + [OH], 354.2
C-H: [CH2]Cc1ccc(CO)nc1 + [H], 425.4
C-H: C[CH]c1ccc(CO)nc1 + [H], 367.8
C-H: CCc1[c]cc(CO)nc1 + [H], 468.7
C-H: CCc1c[c]c(CO)nc1 + [H], 472.8
C-H: CCc1ccc([CH]O)nc1 + [H], 333.9
O-H: CCc1ccc(C[O])nc1 + [H], 445.4
C-H: CCc1[c]nc(CO)cc1 + [H], 452.4

### CCc1ccc(Cc2ccccc2)nc1

C-C: [CH3] + [CH2]c1ccc(Cc2ccccc2)nc1, 325.1
C-C: [CH2]C + [c]1ccc(Cc2ccccc2)nc1, 431.9
C-C: CCc1cc[c]nc1 + [CH2]c1ccccc1, 365.7
C-C: [CH2]c1ccc(CC)cn1 + [c]1ccccc1, 383.8
C-H: [CH2]Cc1ccc(Cc2ccccc2)nc1 + [H], 425.2
C-H: C[CH]c1ccc(Cc2ccccc2)nc1 + [H], 365.9
C-H: CCc1[c]cc(Cc2ccccc2)nc1 + [H], 467.1
C-H: CCc1c[c]c(Cc2ccccc2)nc1 + [H], 471.2
C-H: CCc1ccc([CH]c2ccccc2)nc1 + [H], 351.2
C-H: CCc1ccc(Cc2[c]cccc2)nc1 + [H], 470.4
C-H: CCc1ccc(Cc2c[c]ccc2)nc1 + [H], 470.4
C-H: CCc1ccc(Cc2cc[c]cc2)nc1 + [H], 472.0
C-H: CCc1[c]nc(Cc2ccccc2)cc1 + [H], 446.7

### CCc1ccc(Cl)cn1

C-C: [CH3] + [CH2]c1ccc(Cl)cn1, 329.2
C-C: [CH2]C + Clc1cc[c]nc1, 417.9
C-Cl: CCc1cc[c]cn1 + [Cl], 405.2
C-H: [CH2]Cc1ccc(Cl)cn1 + [H], 427.8
C-H: C[CH]c1ccc(Cl)cn1 + [H], 364.9
C-H: CCc1[c]cc(Cl)cn1 + [H], 471.5
C-H: CCc1c[c]c(Cl)cn1 + [H], 475.6
C-H: CCc1ccc(Cl)[c]n1 + [H], 452.2

### CCc1ccc(Cl)nc1

C-C: [CH3] + [CH2]c1ccc(Cl)nc1, 325.6
C-C: [CH2]C + Clc1cc[c]cn1, 435.2
C-Cl: CCc1cc[c]nc1 + [Cl], 389.4
C-H: [CH2]Cc1ccc(Cl)nc1 + [H], 425.4
C-H: C[CH]c1ccc(Cl)nc1 + [H], 365.6
C-H: CCc1[c]cc(Cl)nc1 + [H], 470.0
C-H: CCc1c[c]c(Cl)nc1 + [H], 477.9
C-H: CCc1[c]nc(Cl)cc1 + [H], 451.6

### CCc1ccc(N(C)C)cn1

C-C: [CH3] + [CH2]c1ccc(N(C)C)cn1, 323.6
C-C: [CH2]C + CN(C)c1cc[c]nc1, 415.8
C-N: CCc1cc[c]cn1 + C[N]C, 395.2
C-N: CCc1ccc([N]C)cn1 + [CH3], 288.6
C-H: [CH2]Cc1ccc(N(C)C)cn1 + [H], 426.4
C-H: C[CH]c1ccc(N(C)C)cn1 + [H], 362.1
C-H: CCc1[c]cc(N(C)C)cn1 + [H], 468.7
C-H: CCc1c[c]c(N(C)C)cn1 + [H], 462.7
C-H: [CH2]N(C)c1ccc(CC)nc1 + [H], 377.0
C-H: CCc1ccc(N(C)C)[c]n1 + [H], 434.9

### CCc1ccc(N(C)C)nc1

C-C: [CH3] + [CH2]c1ccc(N(C)C)nc1, 320.4
C-C: [CH2]C + CN(C)c1cc[c]cn1, 433.8
C-N: CCc1cc[c]nc1 + C[N]C, 399.6
C-N: CCc1ccc([N]C)nc1 + [CH3], 304.7
C-H: [CH2]Cc1ccc(N(C)C)nc1 + [H], 424.7
C-H: C[CH]c1ccc(N(C)C)nc1 + [H], 362.9
C-H: CCc1[c]cc(N(C)C)nc1 + [H], 466.3
C-H: CCc1c[c]c(N(C)C)nc1 + [H], 463.8
C-H: [CH2]N(C)c1ccc(CC)cn1 + [H], 377.9
C-H: CCc1[c]nc(N(C)C)cc1 + [H], 444.8